# Bond dissociation enthalpies (computed, gas phase, 298.15 K, ±0.02 eV)

## COC(=O)CC#CCOC(C)=O

bond: radicals formed | bond dissociation enthalpy (eV)
C-O: [CH2]C#CCC(=O)OC + CC([O])=O | 3.232
C-C: CO[C]=O + [CH2]C#CCOC(C)=O | 3.472
C-H: COC(=O)[CH]C#CCOC(C)=O + hydrogen atom, [H] | 3.695
C-H: COC(=O)CC#C[CH]OC(C)=O + hydrogen atom, [H] | 3.793
C-O: methyl radical, [CH3] + CC(=O)OCC#CCC([O])=O | 3.813
C-C: COC(=O)CC#CCO[C]=O + methyl radical, [CH3] | 4.096
C-H: [CH2]C(=O)OCC#CCC(=O)OC + hydrogen atom, [H] | 4.278
C-H: [CH2]OC(=O)CC#CCOC(C)=O + hydrogen atom, [H] | 4.323
C-O: COC(=O)CC#CC[O] + acetyl radical, C[C]=O | 4.329
C-O: methoxy radical, C[O] + CC(=O)OCC#CC[C]=O | 4.346
C-C: [CH2]C(=O)OC + [C]#CCOC(C)=O | 5.171
C-C: [C]#CCC(=O)OC + [CH2]OC(C)=O | 5.278

## COC(=O)CC#CCS

C-S: [CH2]C#CCC(=O)OC + sulfanyl radical, [SH] | 2.684
C-C: CO[C]=O + [CH2]C#CCS | 3.463
C-H: COC(=O)CC#C[CH]S + hydrogen atom, [H] | 3.611
C-H: COC(=O)[CH]C#CCS + hydrogen atom, [H] | 3.672
S-H: COC(=O)CC#CC[S] + hydrogen atom, [H] | 3.803
C-O: methyl radical, [CH3] + [O]C(=O)CC#CCS | 3.807
C-H: [CH2]OC(=O)CC#CCS + hydrogen atom, [H] | 4.320
C-O: methoxy radical, C[O] + O=[C]CC#CCS | 4.342
C-C: [C]#CCC(=O)OC + [CH2]S | 5.088
C-C: [CH2]C(=O)OC + [C]#CCS | 5.159

## COC(=O)CC#CCSC

C-S: [CH2]C#CCC(=O)OC + C[S] | 2.690
C-S: COC(=O)CC#CC[S] + methyl radical, [CH3] | 3.300
C-C: CO[C]=O + [CH2]C#CCSC | 3.501
C-H: COC(=O)CC#C[CH]SC + hydrogen atom, [H] | 3.570
C-H: COC(=O)[CH]C#CCSC + hydrogen atom, [H] | 3.669
C-O: methyl radical, [CH3] + CSCC#CCC([O])=O | 3.814
C-H: [CH2]SCC#CCC(=O)OC + hydrogen atom, [H] | 4.111
C-H: [CH2]OC(=O)CC#CCSC + hydrogen atom, [H] | 4.324
C-O: methoxy radical, C[O] + CSCC#CC[C]=O | 4.352
C-C: [C]#CCC(=O)OC + [CH2]SC | 5.106
C-C: [CH2]C(=O)OC + [C]#CCSC | 5.185

## COCC#CCBr

C-Br: [CH2]C#CCOC + bromine atom, [Br] | 2.476
C-O: methoxy radical, C[O] + [CH2]C#CCBr | 3.110
C-H: CO[CH]C#CCBr + hydrogen atom, [H] | 3.576
C-O: methyl radical, [CH3] + [O]CC#CCBr | 3.692
C-H: COCC#C[CH]Br + hydrogen atom, [H] | 3.824
C-H: [CH2]OCC#CCBr + hydrogen atom, [H] | 4.211
C-C: [CH2]OC + [C]#CCBr | 5.220
C-C: [C]#CCOC + [CH2]Br | 5.282

## COCC#CCC(C)(C)C

C-O: methoxy radical, C[O] + [CH2]C#CCC(C)(C)C | 3.131
C-C: [CH2]C#CCOC + tert-butyl radical, C[C](C)C | 3.345
C-H: CO[CH]C#CCC(C)(C)C + hydrogen atom, [H] | 3.644
C-O: methyl radical, [CH3] + CC(C)(C)CC#CC[O] | 3.671
C-C: COCC#CC[C](C)C + methyl radical, [CH3] | 3.857
C-H: COCC#C[CH]C(C)(C)C + hydrogen atom, [H] | 3.895
C-H: [CH2]OCC#CCC(C)(C)C + hydrogen atom, [H] | 4.194
C-H: [CH2]C(C)(C)CC#CCOC + hydrogen atom, [H] | 4.447
C-C: [CH2]OC + [C]#CCC(C)(C)C | 5.169
C-C: [C]#CCOC + [CH2]C(C)(C)C | 5.479

## COCC#CCC(F)(F)F

C-O: methoxy radical, C[O] + [CH2]C#CCC(F)(F)F | 3.146
C-H: CO[CH]C#CCC(F)(F)F + hydrogen atom, [H] | 3.642
C-O: methyl radical, [CH3] + [O]CC#CCC(F)(F)F | 3.693
C-C: [CH2]C#CCOC + F[C](F)F | 3.814
C-H: COCC#C[CH]C(F)(F)F + hydrogen atom, [H] | 3.987
C-H: [CH2]OCC#CCC(F)(F)F + hydrogen atom, [H] | 4.213
C-C: [CH2]OC + [C]#CCC(F)(F)F | 5.222
C-C: [C]#CCOC + [CH2]C(F)(F)F | 5.440
C-F: COCC#CC[C](F)F + fluorine atom, [F] | 5.541

## COCC#CCC(N)=O

C-O: methoxy radical, C[O] + [CH2]C#CCC(N)=O | 3.145
C-C: [CH2]C#CCOC + N[C]=O | 3.338
C-O: methyl radical, [CH3] + NC(=O)CC#CC[O] | 3.676
C-H: CO[CH]C#CCC(N)=O + hydrogen atom, [H] | 3.699
C-H: COCC#C[CH]C(N)=O + hydrogen atom, [H] | 3.734
C-H: [CH2]OCC#CCC(N)=O + hydrogen atom, [H] | 4.207
C-N: COCC#CC[C]=O + amino radical, [NH2] | 4.392
N-H: COCC#CCC([NH])=O + hydrogen atom, [H] | 4.967
C-C: [CH2]OC + [C]#CCC(N)=O | 5.200
C-C: [C]#CCOC + [CH2]C(N)=O | 5.293

## COCC#CCC1CC1

C-O: methoxy radical, C[O] + [CH2]C#CCC1CC1 | 3.136
C-H: CO[CH]C#CCC1CC1 + hydrogen atom, [H] | 3.658
C-O: methyl radical, [CH3] + [O]CC#CCC1CC1 | 3.679
C-H: COCC#C[CH]C1CC1 + hydrogen atom, [H] | 3.738
C-C: [CH2]C#CCOC + [CH]1CC1 | 3.805
C-H: [CH2]OCC#CCC1CC1 + hydrogen atom, [H] | 4.203
C-H: COCC#CC[C]1CC1 + hydrogen atom, [H] | 4.640
C-H: COCC#CCC1[CH]C1 + hydrogen atom, [H] | 4.745
C-C: [CH2]OC + [C]#CCC1CC1 | 5.176
C-C: [C]#CCOC + [CH2]C1CC1 | 5.290